Enthalpies of homolysis of CS(=O)(=O)c1ccccc1C=O (computed, gas phase, 298.15 K, ±0.5 kcal/mol):

bond,radicals formed,enthalpy of homolysis (kcal/mol)
C-S,methyl radical ([CH3]) + O=Cc1ccccc1[S](=O)=O,72.2
C-S,C[S](=O)=O + O=Cc1[c]cccc1,79.0
C-C,CS(=O)(=O)c1[c]cccc1 + formyl radical ([CH]=O),96.2
C-H,[CH2]S(=O)(=O)c1ccccc1C=O + hydrogen atom ([H]),104.4
C-H,CS(=O)(=O)c1[c]cccc1C=O + hydrogen atom ([H]),114.4
C-H,CS(=O)(=O)c1c[c]ccc1C=O + hydrogen atom ([H]),113.4
C-H,CS(=O)(=O)c1cc[c]cc1C=O + hydrogen atom ([H]),113.2
C-H,CS(=O)(=O)c1ccc[c]c1C=O + hydrogen atom ([H]),114.6
C-H,CS(=O)(=O)c1ccccc1[C]=O + hydrogen atom ([H]),90.2